Calculated conformers (isolated molecules, atoms numbered as in the SMILES, hydrogens last, machine-learned potential, ±0.004 eV):

**CC(C)CCF**

conformer: shape, relative energy (eV)
1: C1-C2-C4-C5 -175°; C2-C4-C5-F6 175°, 0.000
2: C1-C2-C4-C5 63°; C2-C4-C5-F6 180°, 0.041

**CC(C)CC[N+](=O)[O-]**

1: C1-C2-C4-C5 -59°; C2-C4-C5-N6 -58°; C4-C5-N6-O7 -66°, 0.000
2: C1-C2-C4-C5 -175°; C2-C4-C5-N6 176°; C4-C5-N6-O7 -90°, 0.035
3: C1-C2-C4-C5 -62°; C2-C4-C5-N6 79°; C4-C5-N6-O7 -137°, 0.042
4: C1-C2-C4-C5 63°; C2-C4-C5-N6 -180°; C4-C5-N6-O7 89°, 0.063
5: C1-C2-C4-C5 54°; C2-C4-C5-N6 69°; C4-C5-N6-O7 -124°, 0.067

**CC(C)CCc1ccc(C#N)cc1**

1: C1-C2-C4-C5 175°; C2-C4-C5-C6 -61°; C4-C5-C6-C7 -70°, 0.000
2: C1-C2-C4-C5 175°; C2-C4-C5-C6 -175°; C4-C5-C6-C7 92°, 0.007
3: C1-C2-C4-C5 63°; C2-C4-C5-C6 178°; C4-C5-C6-C7 -83°, 0.038
4: C1-C2-C4-C5 68°; C2-C4-C5-C6 -77°; C4-C5-C6-C7 -57°, 0.072

**CC(C)CCc1ccccc1**

1: C1-C2-C4-C5 -63°; C2-C4-C5-C6 -60°; C4-C5-C6-C7 -70°, 0.000
2: C1-C2-C4-C5 -175°; C2-C4-C5-C6 175°; C4-C5-C6-C7 -91°, 0.010
3: C1-C2-C4-C5 -63°; C2-C4-C5-C6 -180°; C4-C5-C6-C7 -88°, 0.041

**CCB(O)O**

1: C1-C2-B3-O4 180°; C2-B3-O4-H11 180°; C2-B3-O5-H12 0°, 0.000
2: C1-C2-B3-O4 1°; C2-B3-O4-H11 180°; C2-B3-O5-H12 0°, 0.010

**propionic acid (CCC(=O)O)**

1: C1-C2-C3-O4 -1°; C2-C3-O5-H11 -180°, 0.000
2: C1-C2-C3-O4 103°; C2-C3-O5-H11 178°, 0.042
3: C1-C2-C3-O4 -1°; C2-C3-O5-H11 0°, 0.211
4: C1-C2-C3-O4 101°; C2-C3-O5-H11 -3°, 0.270